# Heats of reaction (computed, gas phase, 298.15 K, from a machine-learned potential, ±3 kJ/mol)

| reaction | heat of reaction (kJ/mol) | Gibbs energy of reaction (kJ/mol) | log10 K |
| --- | --- | --- | --- |
| C=CC(SC#N)C1CC1 + hydrogen chloride, Cl ⇌ CC(Cl)C(SC#N)C1CC1 | -67.4 | -19.9 | 3.5 |
| C=CC(SC#N)C1CC1 + hydrogen, [H][H] ⇌ CCC(SC#N)C1CC1 | -130.5 | -93.0 | 16.3 |
| C=CC(SC#N)C1CC1 + chlorine, ClCl ⇌ C=CC(Cl)(SC#N)C1CC1 + hydrogen chloride, Cl | -111.2 | -105.5 | 18.5 |
| C=CC(SC#N)C1CC1 + water, O ⇌ N#CSC(CCO)C1CC1 | -40.2 | 7.6 | -1.3 |
| C=CC(SC#N)C1CC1 + hydrogen, [H][H] ⇌ C=CC(CCC)SC#N | -149.4 | -116.5 | 20.4 |
| C=CC(SC#N)C1CC1 + hydrogen peroxide, OO ⇌ C=CC(C1CC1)S(=O)C#N + water, O | -172.1 | -167.4 | 29.3 |
| C=CC(SC#N)C1CC1 + water, O ⇌ CC(O)C(SC#N)C1CC1 | -56.6 | -6.7 | 1.2 |
| C=CC(SC#N)C1CC1 + methane, C ⇌ C=CCSC#N + methylcyclopropane, CC1CC1 | 23.6 | 14.8 | -2.6 |
| C=CC(SC#N)C1CO1 + hydrogen, [H][H] ⇌ CCC(SC#N)C1CO1 | -133.5 | -97.9 | 17.1 |
| C=CC(SC#N)C1CO1 + water, O ⇌ C=CC(SC(N)=O)C1CO1 | -99.3 | -53.9 | 9.4 |
| C=CC(SC#N)C1CO1 + chlorine, ClCl ⇌ C=CC(SC#N)C1(Cl)CO1 + hydrogen chloride, Cl | -124.7 | -121.9 | 21.4 |
| C=CC(SC#N)C1CO1 + chlorine, ClCl ⇌ C=CC(SC#N)C1OC1Cl + hydrogen chloride, Cl | -124.8 | -122.5 | 21.5 |
| C=CC(SC#N)C1CO1 + hydrogen bromide, Br ⇌ N#CSC(CCBr)C1CO1 | -76.2 | -29.6 | 5.2 |
| C=CC(SC#N)C1CO1 + water, O ⇌ C=CC(SC#N)C(O)CO | -92.0 | -48.2 | 8.5 |
| C=CC(SC#N)C1CO1 + hydrogen peroxide, OO ⇌ C=CC(C1CO1)S(=O)C#N + water, O | -168.5 | -165.6 | 29.0 |
| C=CC(SC#N)C1CO1 + methane, C ⇌ propene, C=CC + N#CSCC1CO1 | 14.8 | 5.0 | -0.9 |
| C=CC(SC#N)N(C)C + hydrogen bromide, Br ⇌ CC(Br)C(SC#N)N(C)C | -75.6 | -29.5 | 5.2 |
| C=CC(SC#N)N(C)C + methane, C ⇌ ethylene, C=C + CC(SC#N)N(C)C | 18.9 | 12.5 | -2.2 |
| C=CC(SC#N)N(C)C + water, O ⇌ CC(O)C(SC#N)N(C)C | -58.6 | -12.1 | 2.1 |
| C=CC(SC#N)N(C)C + hydrogen, [H][H] ⇌ CCC(SC#N)N(C)C | -134.5 | -99.6 | 17.5 |
| C=CC(SC#N)N(C)C + chlorine, ClCl ⇌ C=CC(Cl)(SC#N)N(C)C + hydrogen chloride, Cl | -118.2 | -116.7 | 20.4 |
| C=CC(SC#N)N(C)C + hydrogen chloride, Cl ⇌ CN(C)C(CCCl)SC#N | -71.0 | -26.8 | 4.7 |
| C=CC(SC#N)N(C)C + water, O ⇌ C=CC(SC(N)=O)N(C)C | -98.6 | -52.6 | 9.2 |
| C=CC(SC#N)N(C)C + bromine, BrBr ⇌ CN(C)C(SC#N)C(Br)CBr | -104.7 | -58.1 | 10.2 |
| C=CC(SC#N)P(C)C + methane, C ⇌ propene, C=CC + CP(C)CSC#N | 18.6 | 9.9 | -1.7 |
| C=CC(SC#N)P(C)C + hydrogen chloride, Cl ⇌ CC(Cl)C(SC#N)P(C)C | -61.7 | -13.7 | 2.4 |
| C=CC(SC#N)P(C)C + 1,3-butadiene, C=CC=C ⇌ CP(C)C(SC#N)C1CC=CCC1 | -164.1 | -99.3 | 17.4 |
| C=CC(SC#N)P(C)C + hydrogen bromide, Br ⇌ CP(C)C(CCBr)SC#N | -71.2 | -23.2 | 4.1 |
| C=CC(SC#N)P(C)C + bromine, BrBr ⇌ CP(C)C(SC#N)C(Br)CBr | -102.0 | -49.8 | 8.7 |
| C=CC(SC#N)P(C)C + chlorine, ClCl ⇌ C=CC(SC#N)P(C)CCl + hydrogen chloride, Cl | -111.5 | -107.6 | 18.8 |
| C=CC(SC#N)P(C)C + water, O ⇌ CP(C)C(CCO)SC#N | -37.1 | 11.1 | -1.9 |
| C=CC(SC#N)P(C)C + water, O ⇌ CC(O)C(SC#N)P(C)C | -50.9 | 0.4 | -0.1 |
| C=CC(SC#N)S(C)=O + hydrogen, [H][H] ⇌ CCC(SC#N)S(C)=O | -133.0 | -97.3 | 17.1 |
| C=CC(SC#N)S(C)=O + hydrogen bromide, Br ⇌ CS(=O)C(CCBr)SC#N | -76.5 | -30.8 | 5.4 |
| C=CC(SC#N)S(C)=O + hydrogen chloride, Cl ⇌ CC(Cl)C(SC#N)S(C)=O | -66.1 | -20.2 | 3.5 |
| C=CC(SC#N)S(C)=O + water, O ⇌ C=CC(SC(N)=O)S(C)=O | -108.0 | -62.0 | 10.9 |
| C=CC(SC#N)S(C)=O + chlorine, ClCl ⇌ C=CC(Cl)(SC#N)S(C)=O + hydrogen chloride, Cl | -105.5 | -103.0 | 18.0 |
| C=CC(SC#N)S(C)=O + 1,3-butadiene, C=CC=C ⇌ CS(=O)C(SC#N)C1CC=CCC1 | -173.0 | -110.5 | 19.4 |
| C=CC(SC#N)S(C)=O + hydrogen bromide, Br ⇌ CC(Br)C(SC#N)S(C)=O | -69.8 | -23.5 | 4.1 |
| C=CC(SC#N)S(C)=O + water, O ⇌ CS(=O)C(CCO)SC#N | -47.5 | 2.2 | -0.4 |
| C=CC(SC)SC#N + bromine, BrBr ⇌ CSC(SC#N)C(Br)CBr | -116.3 | -65.8 | 11.5 |
| C=CC(SC)SC#N + hydrogen bromide, Br ⇌ CSC(SC#N)C(C)Br | -75.9 | -29.0 | 5.1 |
| C=CC(SC)SC#N + water, O ⇌ CSC(SC#N)C(C)O | -54.5 | -4.7 | 0.8 |
| C=CC(SC)SC#N + hydrogen peroxide, OO ⇌ C=CC(SC)S(=O)C#N + water, O | -171.7 | -166.5 | 29.2 |
| C=CC(SC)SC#N + hydrogen peroxide, OO ⇌ C=CC(SC#N)S(C)=O + water, O | -208.2 | -199.7 | 35.0 |
| C=CC(SC)SC#N + water, O ⇌ C=CC(SC)SC(N)=O | -99.2 | -51.3 | 9.0 |
| C=CC(SC)SC#N + hydrogen bromide, Br ⇌ CSC(CCBr)SC#N | -74.3 | -27.5 | 4.8 |
| C=CC(SC)SC#N + hydrogen, [H][H] ⇌ CCC(SC)SC#N | -131.8 | -95.2 | 16.7 |
| C=CC([SiH3])SC#N + 1,3-butadiene, C=CC=C ⇌ N#CSC([SiH3])C1CC=CCC1 | -163.1 | -98.9 | 17.3 |
| C=CC([SiH3])SC#N + methane, C ⇌ ethylene, C=C + CC([SiH3])SC#N | 21.8 | 19.6 | -3.4 |
| C=CC([SiH3])SC#N + hydrogen bromide, Br ⇌ CC(Br)C([SiH3])SC#N | -73.8 | -26.7 | 4.7 |
| C=CC([SiH3])SC#N + hydrogen chloride, Cl ⇌ CC(Cl)C([SiH3])SC#N | -66.3 | -18.5 | 3.2 |
| C=CC([SiH3])SC#N + bromine, BrBr ⇌ N#CSC([SiH3])C(Br)CBr | -113.1 | -61.4 | 10.8 |
| C=CC([SiH3])SC#N + water, O ⇌ N#CSC([SiH3])CCO | -37.0 | 11.4 | -2.0 |
| C=CC([SiH3])SC#N + hydrogen chloride, Cl ⇌ N#CSC([SiH3])CCCl | -58.9 | -11.9 | 2.1 |
| C=CC([SiH3])SC#N + methane, C ⇌ propene, C=CC + N#CSC[SiH3] | 15.6 | 7.5 | -1.3 |
| C#CC=CSCC=C + 1,3-butadiene, C=CC=C ⇌ C#CC1CC=CCC1SCC=C | -151.5 | -88.2 | 15.4 |
| C#CC=CSCC=C + chlorine, ClCl ⇌ C#CC=CSC(Cl)C=C + hydrogen chloride, Cl | -112.8 | -109.2 | 19.1 |
| C#CC=CSCC=C + methane, C ⇌ C#CC=CSCC + ethylene, C=C | 23.1 | 19.1 | -3.4 |
| C#CC=CSCC=C + water, O ⇌ C#CC=CSCCCO | -31.5 | 13.8 | -2.4 |
| C#CC=CSCC=C + methane, C ⇌ propyne, C#CC + C=CCSC=C | 28.2 | 21.9 | -3.8 |
| C#CC=CSCC=C + bromine, BrBr ⇌ C#CC(Br)C(Br)SCC=C | -80.2 | -30.7 | 5.4 |
| C#CC=CSCC=C + bromine, BrBr ⇌ C#CC=CSCC(Br)CBr | -118.6 | -68.2 | 12.0 |
| C#CC=CSCC=C + hydrogen peroxide, OO ⇌ C#CC=CS(=O)CC=C + water, O | -202.4 | -197.0 | 34.5 |
| C#CCC(C=C)SC=C + methane, C ⇌ acetylene, C#C + C=CSC(C=C)CC | 25.0 | 25.2 | -4.4 |
| C#CCC(C=C)SC=C + hydrogen, [H][H] ⇌ C#CCC(CC)SC=C | -129.0 | -92.9 | 16.3 |
| C#CCC(C=C)SC=C + hydrogen bromide, Br ⇌ C#CCC(CCBr)SC=C | -74.4 | -27.7 | 4.9 |
| C#CCC(C=C)SC=C + hydrogen bromide, Br ⇌ C#CCC(SC=C)C(C)Br | -79.2 | -32.5 | 5.7 |
| C#CCC(C=C)SC=C + hydrogen chloride, Cl ⇌ C#CCC(SC=C)C(C)Cl | -70.4 | -23.3 | 4.1 |
| C#CCC(C=C)SC=C + 1,3-butadiene, C=CC=C ⇌ C#CCC(C=C)SC1CC=CCC1 | -165.8 | -101.6 | 17.8 |
| C#CCC(C=C)SC=C + hydrogen chloride, Cl ⇌ C#CCC(C=C)SCCCl | -60.2 | -14.0 | 2.5 |
| C#CCC(C=C)SC=C + bromine, BrBr ⇌ C#CCC(C=C)SC(Br)CBr | -111.1 | -60.1 | 10.5 |
| C=CC(CO)SC=CO ⇌ C=CC(C=O)SC=CO + hydrogen, [H][H] | 80.9 | 46.3 | -8.1 |
| C=CC(CO)SC=CO + chlorine, ClCl ⇌ C=CC(SC=CO)C(O)Cl + hydrogen chloride, Cl | -134.3 | -131.0 | 23.0 |
| C=CC(CO)SC=CO + 1,3-butadiene, C=CC=C ⇌ OC=CSC(CO)C1CC=CCC1 | -159.5 | -91.9 | 16.1 |
| C=CC(CO)SC=CO + hydrogen, [H][H] ⇌ C=CC(CO)SCCO | -89.7 | -53.9 | 9.4 |
| C=CC(CO)SC=CO + 1,3-butadiene, C=CC=C ⇌ C=CC(CO)SC1CC=CCC1O | -142.3 | -78.1 | 13.7 |
| C=CC(CO)SC=CO + hydrogen peroxide, OO ⇌ C=CC(CO)S(=O)C=CO + water, O | -222.4 | -213.6 | 37.4 |
| C=CC(CO)SC=CO + bromine, BrBr ⇌ OC=CSC(CO)C(Br)CBr | -108.3 | -54.1 | 9.5 |
| C=CC(CO)SC=CO ⇌ C=CC(=C)SC=CO + water, O | 27.2 | -17.9 | 3.1 |
| C=CC(O)SC=CBr + hydrogen chloride, Cl ⇌ OC(CCCl)SC=CBr | -61.1 | -16.9 | 3.0 |
| C=CC(O)SC=CBr + 1,3-butadiene, C=CC=C ⇌ C=CC(O)SC1CC=CCC1Br | -175.0 | -110.6 | 19.4 |
| C=CC(O)SC=CBr + water, O ⇌ OCCC(O)SC=CBr | -38.8 | 9.7 | -1.7 |
| C=CC(O)SC=CBr + hydrogen, [H][H] ⇌ CCC(O)SC=CBr | -130.0 | -95.4 | 16.7 |
| C=CC(O)SC=CBr + hydrogen chloride, Cl ⇌ CC(Cl)C(O)SC=CBr | -71.9 | -26.8 | 4.7 |
| C=CC(O)SC=CBr + hydrogen bromide, Br ⇌ CC(Br)C(O)SC=CBr | -80.2 | -34.5 | 6.0 |
| C=CC(O)SC=CBr ⇌ C=CC(=O)SC=CBr + hydrogen, [H][H] | 31.8 | -5.0 | 0.9 |
| C=CC(O)SC=CBr + hydrogen chloride, Cl ⇌ C=CC(O)SC=CCl + hydrogen bromide, Br | 5.8 | 5.4 | -0.9 |
| C=CC=CSCC=C + methane, C ⇌ propene, C=CC + C=CC=CSC | 16.2 | 7.4 | -1.3 |
| C=CC=CSCC=C + 1,3-butadiene, C=CC=C ⇌ C=CCSC=CC1CC=CCC1 | -148.5 | -85.7 | 15.0 |
| C=CC=CSCC=C + water, O ⇌ C=CCSCC(O)C=C | -20.7 | 26.9 | -4.7 |
| C=CC=CSCC=C + 1,3-butadiene, C=CC=C ⇌ C=CCSC1CC=CCC1C=C | -141.0 | -75.4 | 13.2 |
| C=CC=CSCC=C + bromine, BrBr ⇌ C=CCSC(Br)C(Br)C=C | -92.4 | -41.7 | 7.3 |
| C=CC=CSCC=C + hydrogen, [H][H] ⇌ C=CCCSCC=C | -99.5 | -62.8 | 11.0 |
| C=CC=CSCC=C + hydrogen chloride, Cl ⇌ C=CCSC=CCCCl | -43.1 | 0.1 | -0.0 |
| C=CC=CSCC=C + bromine, BrBr ⇌ C=CCSC=CC(Br)CBr | -105.5 | -56.0 | 9.8 |